**Bonds broken and formed (computed, gas phase, 298.15 K, bond dissociation enthalpies in kcal/mol, ±0.6 kcal/mol)**

CC(C)(C)C1CCC(C2CC2)C1 + hydrogen sulfide (S) -> SC1CCC(C2CC2)C1 + isobutane (CC(C)C)
Broken: C-C in CC(C)(C)C1CCC(C2CC2)C1 82.5, S-H in hydrogen sulfide (S) 90.9
Formed: C-S in SC1CCC(C2CC2)C1 71.8, C-H in isobutane (CC(C)C) 96.8
ΔH = 173.4 - 168.6 = 4.8 kcal/mol

CC(C)(C)C1CCC([Si](C)(C)C)C1 + ammonia (N) -> methylamine (CN) + CC(C)C1CCC([Si](C)(C)C)C1
Broken: C-C in CC(C)(C)C1CCC([Si](C)(C)C)C1 86.6, N-H in ammonia (N) 107.2
Formed: C-N in methylamine (CN) 84.2, C-H in CC(C)C1CCC([Si](C)(C)C)C1 97.5
ΔH = 193.8 - 181.7 = 12.1 kcal/mol

tert-butylcyclopentane (CC(C)(C)C1CCCC1) + hydrogen ([H][H]) -> isopropylcyclopentane (CC(C)C1CCCC1) + methane (C)
Broken: C-C in tert-butylcyclopentane (CC(C)(C)C1CCCC1) 86.7, H-H in hydrogen ([H][H]) 104.1
Formed: C-H in isopropylcyclopentane (CC(C)C1CCCC1) 97.5, C-H in methane (C) 104.7
ΔH = 190.8 - 202.2 = -11.4 kcal/mol